Enthalpies of homolysis (calculated, isolated molecules, 298.15 K, from a machine-learned potential, ±0.5 kcal/mol):

**CC(=O)NC=COP(=O)(O)O**

bond,radicals formed,enthalpy of homolysis (kcal/mol)
C-N,acetyl radical (C[C]=O) + [NH]C=COP(=O)(O)O,78.0
O-P,CC(=O)NC=C[O] + O=[P](O)O,80.3
C-C,methyl radical ([CH3]) + O=[C]NC=COP(=O)(O)O,90.3
O-H,CC(=O)NC=COP([O])(=O)O + hydrogen atom ([H]),91.1
N-H,CC(=O)[N]C=COP(=O)(O)O + hydrogen atom ([H]),93.9
C-H,[CH2]C(=O)NC=COP(=O)(O)O + hydrogen atom ([H]),97.8
C-O,[CH]=CNC(C)=O + [O]P(=O)(O)O,107.9
C-H,CC(=O)N[C]=COP(=O)(O)O + hydrogen atom ([H]),112.1
C-H,CC(=O)NC=[C]OP(=O)(O)O + hydrogen atom ([H]),113.1
C-N,CC([NH])=O + [CH]=COP(=O)(O)O,115.5
O-P,CC(=O)NC=CO[P](=O)O + hydroxyl radical ([OH]),124.9

**CC(=O)OC=COP(=O)(O)O**

bond,radicals formed,enthalpy of homolysis (kcal/mol)
C-O,acetyl radical (C[C]=O) + [O]C=COP(=O)(O)O,69.7
O-P,CC(=O)OC=C[O] + O=[P](O)O,86.3
C-C,methyl radical ([CH3]) + O=[C]OC=COP(=O)(O)O,97.9
C-H,[CH2]C(=O)OC=COP(=O)(O)O + hydrogen atom ([H]),99.1
C-O,CC([O])=O + [CH]=COP(=O)(O)O,103.4
C-O,[CH]=COC(C)=O + [O]P(=O)(O)O,107.0
C-H,CC(=O)OC=[C]OP(=O)(O)O + hydrogen atom ([H]),112.2
C-H,CC(=O)O[C]=COP(=O)(O)O + hydrogen atom ([H]),114.4
O-H,CC(=O)OC=COP([O])(=O)O + hydrogen atom ([H]),116.4
O-P,CC(=O)OC=CO[P](=O)O + hydroxyl radical ([OH]),125.0

**CC(C)(C)C=COP(=O)(O)O**

bond,radicals formed,enthalpy of homolysis (kcal/mol)
C-C,methyl radical ([CH3]) + C[C](C)C=COP(=O)(O)O,73.3
O-P,CC(C)(C)C=C[O] + O=[P](O)O,87.2
C-C,tert-butyl radical (C[C](C)C) + [CH]=COP(=O)(O)O,101.0
C-H,[CH2]C(C)(C)C=COP(=O)(O)O + hydrogen atom ([H]),102.6
C-O,[CH]=CC(C)(C)C + [O]P(=O)(O)O,103.9
C-H,CC(C)(C)[C]=COP(=O)(O)O + hydrogen atom ([H]),111.1
C-H,CC(C)(C)C=[C]OP(=O)(O)O + hydrogen atom ([H]),111.5
O-H,CC(C)(C)C=COP([O])(=O)O + hydrogen atom ([H]),115.4
O-P,CC(C)(C)C=CO[P](=O)O + hydroxyl radical ([OH]),123.0